## Car cut from copper chloride, Cu14Cl14, computed

Root-mean-square spreads of the atoms along three axes (Å): as cut 4.5 × 2.6 × 1.7, relaxed 2.6 × 2.3 × 1.7

Energy released: 14.3 eV, ±2%

As cut (Å):
Cu -7.98 2.66 0.02
Cu -7.96 5.32 -2.67
Cl -6.63 1.31 -1.33
Cl -6.67 4.00 -3.98
Cl -6.61 6.64 -1.32
Cu -5.34 -2.66 -2.63
Cu -5.31 -0.00 -0.01
Cu -5.32 2.64 -2.63
Cu -5.32 5.32 0.00
Cl -4.01 -1.33 -1.34
Cl -3.99 1.30 1.31
Cl -4.03 3.97 -1.31
Cu -2.69 -0.01 2.62
Cu -2.65 2.63 0.00
Cl -1.35 -1.32 1.35
Cl -1.31 1.33 3.96
Cu 0.03 -0.02 -0.01
Cu 0.01 2.67 2.66
Cl 1.32 1.34 1.32
Cu 2.64 2.67 0.02
Cu 2.67 5.34 -2.64
Cl 4.00 -1.28 1.30
Cl 3.97 1.34 -1.32
Cl 3.99 4.00 -4.00
Cl 4.03 6.67 -1.33
Cu 5.36 0.03 0.00
Cu 5.32 2.63 -2.67
Cl 6.62 1.32 1.30

Relaxed (Å):
Cu (-3.96, 1.57, -0.84); Cu (-4.76, 5.25, -0.51); Cl (-4.59, 0.14, -2.37); Cl (-3.13, 5.76, -1.79); Cl (-6.29, 4.66, 0.86); Cu (-3.62, -1.00, -0.87); Cu (-3.36, -0.06, 1.62); Cu (-2.78, 3.72, -1.03); Cu (-4.71, 3.11, 0.91); Cl (-2.71, -1.94, 0.81); Cl (-4.01, 1.70, 2.66); Cl (-1.22, 2.06, -1.07); Cu (-0.39, 1.52, 2.67); Cu (-2.40, 2.30, 1.00); Cl (-0.09, -0.51, 3.19); Cl (-0.80, 3.57, 2.22); Cu (0.49, -0.73, 1.14); Cu (0.56, 3.19, 0.35); Cl (2.18, 1.64, 0.40); Cu (2.06, 3.83, -1.74); Cu (-0.29, 4.71, -2.63); Cl (1.00, -1.16, -0.89); Cl (0.84, 0.37, -3.70); Cl (-1.03, 4.11, -4.53); Cl (0.76, 5.30, -0.82); Cu (1.80, 0.79, -1.70); Cu (-0.03, 2.29, -4.05); Cl (3.25, 2.31, -2.63)

* * *

## Cup cut from germanium, Ge63H64, heated, 1.5 ps at each temperature

temperature (K): 300, 700, 1100, 1600, 2200
bonds left from before heating: 100%, 100%, 100%, 100%, 86%
pieces: 1, 1, 1, 1, 3
outcome: holds its shape, holds its shape, holds its shape, holds its shape, loses a piece

Pieces at the end of 2200 K: Ge63H62 and 2 H